**Bond lengths and angles, calculated (gas phase, atoms numbered as in the SMILES, hydrogens last)**

NNc1onnc1CCC(=O)[C@H]1CCCC[C@@H]2CCC[C@@H]21:

bond: length (Å)
- N1-N2: 1.413
- N2-C3: 1.363
- C3:O4: 1.321
- O4:N5: 1.483
- N5:N6: 1.250
- N6:C7: 1.366
- C7-C8: 1.488
- C8-C9: 1.526
- C9-C10: 1.515
- C10=O11: 1.218
- C10-C12: 1.515
- C12-C13: 1.538
- C13-C14: 1.525
- C14-C15: 1.525
- C15-C16: 1.537
- C16-C17: 1.525
- C17-C18: 1.537
- C18-C19: 1.523
- C19-C20: 1.523
- C20-C21: 1.540
- C7:C3: 1.375
- C21-C12: 1.539
- C21-C17: 1.572

angle: value (degrees)
- N1-N2-C3: 119.3
- N2-C3-O4: 119.1
- N2-C3-C7: 131.0
- O4-C3-C7: 109.8
- C3-O4-N5: 105.3
- O4-N5-N6: 106.3
- N5-N6-C7: 113.0
- N6-C7-C8: 123.1
- N6-C7-C3: 105.6
- C8-C7-C3: 131.2
- C7-C8-C9: 112.9
- C8-C9-C10: 112.8
- C9-C10-O11: 120.5
- C9-C10-C12: 119.0

Cc1ccc(C[C@](N)(C#N)CCl)cc1:

bond: length (Å)
- C1-C2: 1.502
- C2:C3: 1.394
- C3:C4: 1.390
- C4:C5: 1.395
- C5-C6: 1.504
- C6-C7: 1.544
- C7-N8: 1.450
- C7-C9: 1.485
- C9#N10: 1.157
- C7-C11: 1.525
- C11-Cl12: 1.780
- C5:C13: 1.395
- C13:C14: 1.389
- C14:C2: 1.394

angle: value (degrees)
- C1-C2-C3: 121.0
- C1-C2-C14: 120.9
- C3-C2-C14: 118.1
- C2-C3-C4: 121.0
- C3-C4-C5: 120.7
- C4-C5-C6: 120.6
- C4-C5-C13: 118.4
- C6-C5-C13: 121.0
- C5-C6-C7: 113.4
- C6-C7-N8: 109.4
- C6-C7-C9: 108.8
- C6-C7-C11: 107.6
- N8-C7-C9: 112.9
- N8-C7-C11: 109.0

C[C@H]1[C@H](OC(=O)c2cccc3ccccc23)CO[C@@H]1N(C)C:

bond: length (Å)
- C1-C2: 1.517
- C2-C3: 1.518
- C3-O4: 1.432
- O4-C5: 1.349
- C5=O6: 1.207
- C5-C7: 1.489
- C7:C8: 1.379
- C8:C9: 1.407
- C9:C10: 1.369
- C10:C11: 1.416
- C11:C12: 1.417
- C12:C13: 1.369
- C13:C14: 1.410
- C14:C15: 1.372
- C15:C16: 1.420
- C3-C17: 1.520
- C17-O18: 1.418
- O18-C19: 1.446
- C19-N20: 1.436
- N20-C21: 1.457
- N20-C22: 1.456
- C19-C2: 1.531
- C16:C7: 1.432
- C16:C11: 1.423

angle: value (degrees)
- C1-C2-C3: 114.8
- C1-C2-C19: 113.2
- C3-C2-C19: 103.0
- C2-C3-O4: 108.7
- C2-C3-C17: 102.5
- O4-C3-C17: 113.9
- C3-O4-C5: 115.4
- O4-C5-O6: 122.4
- O4-C5-C7: 111.6
- O6-C5-C7: 125.9
- C5-C7-C8: 118.3
- C5-C7-C16: 121.5
- C8-C7-C16: 120.2
- C7-C8-C9: 121.3

C[C@@H]1[C@H](OC(=O)c2cccc3ccccc23)CO[C@H]1N(C)C:

bond: length (Å)
- C1-C2: 1.516
- C2-C3: 1.518
- C3-O4: 1.439
- O4-C5: 1.347
- C5=O6: 1.208
- C5-C7: 1.489
- C7:C8: 1.378
- C8:C9: 1.408
- C9:C10: 1.369
- C10:C11: 1.416
- C11:C12: 1.417
- C12:C13: 1.369
- C13:C14: 1.410
- C14:C15: 1.372
- C15:C16: 1.420
- C3-C17: 1.517
- C17-O18: 1.423
- O18-C19: 1.445
- C19-N20: 1.432
- N20-C21: 1.456
- N20-C22: 1.457
- C19-C2: 1.528
- C16:C7: 1.431
- C16:C11: 1.423

angle: value (degrees)
- C1-C2-C3: 116.5
- C1-C2-C19: 113.6
- C3-C2-C19: 102.0
- C2-C3-O4: 107.4
- C2-C3-C17: 101.7
- O4-C3-C17: 110.0
- C3-O4-C5: 115.5
- O4-C5-O6: 122.7
- O4-C5-C7: 111.4
- O6-C5-C7: 125.8
- C5-C7-C8: 118.2
- C5-C7-C16: 121.5
- C8-C7-C16: 120.3
- C7-C8-C9: 121.2

C1CC[C@H]2CCNCC[C@H]2NC1:

bond: length (Å)
- C1-C2: 1.523
- C2-C3: 1.528
- C3-C4: 1.533
- C4-C5: 1.534
- C5-C6: 1.527
- C6-N7: 1.459
- N7-C8: 1.455
- C8-C9: 1.523
- C9-C10: 1.531
- C10-N11: 1.463
- N11-C12: 1.458
- C12-C1: 1.525
- C10-C4: 1.551

angle: value (degrees)
- C2-C1-C12: 115.0
- C1-C2-C3: 115.3
- C2-C3-C4: 114.0
- C3-C4-C5: 109.1
- C3-C4-C10: 113.7
- C5-C4-C10: 113.6
- C4-C5-C6: 117.0
- C5-C6-N7: 111.4
- C6-N7-C8: 114.7
- N7-C8-C9: 113.4
- C8-C9-C10: 114.1
- C9-C10-N11: 107.4
- C9-C10-C4: 114.1
- N11-C10-C4: 115.3

C1CC[C@H]2CCNCC[C@@H]2NC1:

bond: length (Å)
- C1-C2: 1.524
- C2-C3: 1.531
- C3-C4: 1.532
- C4-C5: 1.532
- C5-C6: 1.527
- C6-N7: 1.461
- N7-C8: 1.457
- C8-C9: 1.521
- C9-C10: 1.530
- C10-N11: 1.466
- N11-C12: 1.461
- C12-C1: 1.518
- C10-C4: 1.544

angle: value (degrees)
- C2-C1-C12: 114.1
- C1-C2-C3: 112.8
- C2-C3-C4: 115.9
- C3-C4-C5: 109.1
- C3-C4-C10: 114.6
- C5-C4-C10: 112.9
- C4-C5-C6: 116.3
- C5-C6-N7: 113.0
- C6-N7-C8: 112.3
- N7-C8-C9: 113.8
- C8-C9-C10: 116.2
- C9-C10-N11: 107.9
- C9-C10-C4: 110.4
- N11-C10-C4: 112.0